Geometry, calculated (gas phase, Å, at the energy minimum)

O=C(O)N1CCN(O)CC1, C5H10N2O3:

20
O=C(O)N1CCN(O)CC1
H 1.245 -1.279 -1.300
H -1.824 1.339 -0.382
H -1.334 -0.141 1.533
C -0.791 1.130 -0.124
O -2.065 0.244 -2.433
C -0.669 0.707 1.328
H -0.196 2.033 -0.292
H 0.437 -1.653 0.995
C 1.098 -0.802 0.790
H 1.752 0.366 -0.886
H 2.118 -1.078 1.049
C 1.021 -0.420 -0.678
N 0.718 0.347 1.603
O -0.382 -1.191 -2.849
H -0.973 -1.333 -3.596
H 1.361 0.492 3.383
O 0.744 -0.114 2.966
N -0.313 0.064 -0.983
H -0.942 1.532 1.982
C -1.003 -0.241 -2.105

Rotational constants (GHz): 3.203, 0.813, 0.688

C#C[C@@H](C=C)OC/C=C/CCl, C9H11ClO:

22
C#C[C@@H](C=C)OC/C=C/CCl
C 1.103 -1.507 2.153
C -1.292 1.043 -1.003
H -1.872 1.138 -1.916
H 1.412 -1.747 3.160
H -1.272 0.423 0.996
H 4.116 -0.689 -2.353
H 0.466 -0.838 -0.240
C 0.130 1.519 -1.069
C 2.404 -0.388 -0.897
O 0.881 1.166 0.075
H 2.530 0.020 1.868
C 1.710 -0.553 1.454
H 0.611 1.134 -1.975
H 0.281 -2.073 1.734
C 3.312 -0.547 -1.674
Cl -3.280 -1.742 0.421
H -3.822 0.471 0.941
C -1.852 0.522 0.087
H -3.771 0.203 -0.815
H 0.159 2.607 -1.128
C -3.254 0.034 0.125
C 1.300 -0.195 0.058

Rotational constants (GHz): 1.320, 0.499, 0.423

CC(=O)n1ccnn1, C4H5N3O:

13
CC(=O)n1ccnn1
C 0.958 1.152 -1.905
O 0.506 0.293 2.087
H -1.263 -1.511 2.362
N 0.001 0.240 -2.274
N -0.463 -0.335 -1.217
H 1.475 1.745 -2.636
H -2.082 -0.922 0.887
C -0.097 -0.219 1.183
C -1.145 -1.276 1.310
H 1.696 1.665 0.153
C 1.085 1.132 -0.549
N 0.185 0.195 -0.148
H -0.855 -2.160 0.747

Rotational constants (GHz): 5.036, 1.760, 1.314

CC(C)[C@H]1C=C[C@@H](CN)C=C1, C10H17N:

28
CC(C)[C@H]1C=C[C@@H](CN)C=C1
C -0.423 1.313 0.446
C -1.296 -0.560 -0.926
H 1.875 -1.094 -1.476
H 1.705 0.324 -3.379
H -0.663 -0.654 -2.917
H 1.169 -0.642 1.575
H 0.870 2.653 -0.504
H -0.374 1.867 1.375
H 2.421 0.115 -0.557
C -1.233 -0.325 2.925
C 0.267 1.757 -0.607
H 0.630 -1.910 0.472
H -2.242 0.081 3.004
C -0.976 -0.914 1.543
H -2.333 0.431 0.622
H 2.319 1.640 -2.397
C -0.604 -0.116 -1.976
H -0.076 1.807 -2.698
H -1.908 -1.449 -1.030
N 2.406 -0.232 -1.509
C -1.306 0.099 0.421
C 0.445 -1.448 1.442
H -1.666 -1.753 1.404
H 0.630 -2.195 2.214
H -0.527 0.475 3.150
H -1.115 -1.088 3.694
C 1.724 0.726 -2.364
C 0.282 1.090 -1.948

Rotational constants (GHz): 1.884, 0.749, 0.701

CC(C)[C@H]1C=C[C@H](CN)C=C1, C10H17N:

28
CC(C)[C@H]1C=C[C@H](CN)C=C1
C 0.488 0.516 1.901
H -1.315 -0.722 2.194
H -0.910 0.829 -1.568
H 1.142 -0.144 2.485
H -0.458 1.187 3.722
C 0.198 -0.934 -2.002
H -1.930 -0.975 -0.099
H -1.687 2.189 1.947
H 0.802 -0.420 -2.757
H -0.410 3.065 1.487
C 0.041 1.639 2.863
H 1.541 1.408 -1.290
C -0.253 0.157 -1.000
C 1.271 1.085 0.759
H -1.597 -2.155 -2.018
H 1.923 -1.550 -0.834
H 2.154 1.663 1.014
H 1.435 -2.705 -2.079
N -0.849 2.639 2.294
H 0.929 2.149 3.243
C -0.990 -1.573 -2.712
C -1.039 -0.408 0.146
H -0.648 -2.252 -3.493
C 1.066 -1.995 -1.339
C -0.694 -0.270 1.427
H -1.630 -0.821 -3.174
H 0.492 -2.550 -0.596
C 0.926 0.950 -0.522

Rotational constants (GHz): 2.405, 0.630, 0.608